Heats of reaction, calculated (isolated molecules, 298.15 K, ±0.8 kcal/mol):

reaction: type | heat of reaction (kcal/mol) | Gibbs energy of reaction (kcal/mol)
CSC1CN(OC(C)=O)CCO1 + OO → CC(=O)ON1CCOC(S(C)=O)C1 + O: oxidation of the sulfur atom with hydrogen peroxide | -50.4 | -48.8
CS(=O)(=O)C(CC1CC1)C(=O)NCC(F)(F)F + C → CC(F)(F)F + CNC(=O)C(CC1CC1)S(C)(=O)=O: exchange of groups with methane | 1.0 | -1.8
C=CC(NC=CCC)C1CCC1 + BrBr → C=CC(NC(Br)C(Br)CC)C1CCC1: addition of bromine to the C=C bond | -33.9 | -21.6
CC(=O)CC1CN=NN1 + ClCl → CC(=O)CC1NN=NC1Cl + Cl: chlorination of a saturated carbon | -28.3 | -27.8
CC(CCC(N)=O)c1ccccc1 + O[N+](=O)[O-] → CC(CCC(N)=O)c1ccccc1[N+](=O)[O-] + O: nitration of the aromatic ring with nitric acid | -28.2 | -25.9